Proton affinities (computed, gas phase, 298.15 K, machine-learned potential, ±2 kJ/mol)

CCC1(C(F)(F)F)CC(Cl)C(C)CN1

ion formed: atom; proton affinity (kJ/mol)
CCC1(C(F)(F)F)CC(Cl)C(C)C[NH2+]1: N; 911

CSc1cccc(C(F)(F)F)c1

C[SH+]c1cccc(C(F)(F)F)c1: S; 812